Electron affinities of radicals (computed, gas phase, 298.15 K, ±0.6 kcal/mol):

| radical | anion | electron affinity (kcal/mol) |
| --- | --- | --- |
| CC(C)c1cc([NH])nc(N(C)C)n1 | CC(C)c1cc([NH-])nc(N(C)C)n1 | 58.0 |
| CC(C)c1nc([NH])cc(S(C)(=O)=O)n1 | CC(C)c1nc([NH-])cc(S(C)(=O)=O)n1 | 76.0 |
| [CH2]S(=O)(=O)c1cc(N)nc(C(C)C)n1 | [CH2-]S(=O)(=O)c1cc(N)nc(C(C)C)n1 | 57.7 |
| CCc1cc(C#N)nc(C([NH])=O)n1 | CCc1cc(C#N)nc(C([NH-])=O)n1 | 78.2 |
| CCc1cc(C(C)(C)C)nc([N]C(C)=O)n1 | CCc1cc(C(C)(C)C)nc([N-]C(C)=O)n1 | 69.0 |
| [CH2]C(=O)Nc1nc(CC)cc(C(C)(C)C)n1 | [CH2-]C(=O)Nc1nc(CC)cc(C(C)(C)C)n1 | 45.0 |
| [CH2]C(=O)c1cc(CC)nc(S)n1 | [CH2-]C(=O)c1cc(CC)nc(S)n1 | 55.6 |
| CCc1cc(C(C)=O)nc([S])n1 | CCc1cc(C(C)=O)nc([S-])n1 | 69.3 |
| CCc1cc(C(C)C)nc([O])n1 | CCc1cc(C(C)C)nc([O-])n1 | 73.2 |
| CCc1cc(C(C)C)nc([S])n1 | CCc1cc(C(C)C)nc([S-])n1 | 62.6 |
| CCc1cc(C)nc(C[NH])n1 | CCc1cc(C)nc(C[NH-])n1 | 21.8 |